**Calculated enthalpies of isomers (isolated molecules, 298.15 K)**

C14H22N6O4 (±0.015 eV):

| isomer | relative enthalpy (eV) |
| --- | --- |
| C[C@H]1C[C@H]2C[C@H](O)C[C@H](NCc3nnno3)[C@@]23OCN[C@]13/C=N\O | 1.962 |
| C[C@H]1C[C@H]2C[C@@H](O)C[C@@H](NCc3nnno3)[C@]23OCN[C@@]13/C=N/O | 1.299 |
| C[C@H]1C[C@H]2C[C@@H](O)C[C@H](NCc3nnno3)[C@@]23OCN[C@@]13/C=N\O | 0.062 |
| C[C@H]1C[C@@H]2C[C@H](O)C[C@H](NCc3nnno3)[C@]23OCN[C@]13/C=N\O | 0.000 |

C11H18O2S (±0.03 eV):

| isomer | relative enthalpy (eV) |
| --- | --- |
| CC(C)(C)COCOCc1cccs1 | 0.443 |
| C1CC[C@H]2SC[C@H]3OCOC[C@@H]3[C@H]2C1 | 0.000 |

C10H16O3 (±0.01 eV):

| isomer | relative enthalpy (eV) |
| --- | --- |
| CC(=O)OC/C=C\C(=O)CC(C)C | 0.036 |
| CC(=O)OC/C=C/C(=O)CC(C)C | 0.000 |

C13H17NO4S2 (±0.04 eV):

| isomer | relative enthalpy (eV) |
| --- | --- |
| CO[C@H]1C[C@]2(Oc3ccccc3S(N)(=O)=O)CSC[C@H]12 | 0.194 |
| CC(=O)[C@H]1OS[C@@](Nc2ccccc2)(S(C)(=O)=O)[C@@H]1C | 0.000 |

C4H3F3O3 (±0.02 eV):

| isomer | relative enthalpy (eV) |
| --- | --- |
| O=C(CO)C(=O)C(F)(F)F | 0.968 |
| COC(=O)C(=O)C(F)(F)F | 0.635 |
| CC(=O)C(=O)OC(F)(F)F | 0.000 |

C10H14N2 (±0.02 eV):

| isomer | relative enthalpy (eV) |
| --- | --- |
| C#CCc1cc(C(C)(C)C)n[nH]1 | 1.738 |
| C=CCc1cc(C2CCC2)n[nH]1 | 1.566 |
| C=C(C)c1nccc(C(C)C)n1 | 0.000 |

C5H4N4O2S3 (±0.03 eV):

| isomer | relative enthalpy (eV) |
| --- | --- |
| O=S(=O)(Nc1nnns1)c1ccsc1 | 0.814 |
| O=S(=O)(Nc1cnsc1)c1cnsn1 | 0.000 |

C7H6N2O2 (±0.009 eV):

| isomer | relative enthalpy (eV) |
| --- | --- |
| O=[N+]([O-])/C=C\c1ccncc1 | 0.225 |
| O=[N+]([O-])/C=C/c1ccncc1 | 0.000 |